**Acidities (calculated, gas phase, 298.15 K, ±0.5 kcal/mol)**

C=Cc1cc(S(C)(=O)=O)no1

| ion formed | atom | deprotonation enthalpy (kcal/mol) |
| --- | --- | --- |
| C=Cc1cc(S([CH2-])(=O)=O)no1 | C | 357.5 |

CC(=O)Nc1cc(-c2ccccc2)no1

| ion formed | atom | deprotonation enthalpy (kcal/mol) |
| --- | --- | --- |
| CC(=O)[N-]c1cc(-c2ccccc2)no1 | N | 334.2 |
| [CH2-]C(=O)Nc1cc(-c2ccccc2)no1 | C | 357.6 |

CC(=O)Nc1cc(Br)on1

| ion formed | atom | deprotonation enthalpy (kcal/mol) |
| --- | --- | --- |
| CC(=O)[N-]c1cc(Br)on1 | N | 339.0 |
| [CH2-]C(=O)Nc1cc(Br)on1 | C | 358.6 |

CC(=O)Nc1cc(C#N)no1

| ion formed | atom | deprotonation enthalpy (kcal/mol) |
| --- | --- | --- |
| CC(=O)[N-]c1cc(C#N)no1 | N | 324.5 |
| [CH2-]C(=O)Nc1cc(C#N)no1 | C | 349.5 |

CC(=O)Nc1cc(C(=O)O)no1

| ion formed | atom | deprotonation enthalpy (kcal/mol) |
| --- | --- | --- |
| CC(=O)[N-]c1cc(C(=O)O)no1 | N | 325.7 |
| CC(=O)Nc1cc(C(=O)[O-])no1 | O | 333.0 |
| [CH2-]C(=O)Nc1cc(C(=O)O)no1 | C | 351.0 |

CC(=O)Nc1cc(C(C)(C)C)on1

| ion formed | atom | deprotonation enthalpy (kcal/mol) |
| --- | --- | --- |
| CC(=O)[N-]c1cc(C(C)(C)C)on1 | N | 345.7 |
| [CH2-]C(=O)Nc1cc(C(C)(C)C)on1 | C | 363.9 |

CC(=O)Nc1cc(C(C)C)on1

| ion formed | atom | deprotonation enthalpy (kcal/mol) |
| --- | --- | --- |
| CC(=O)[N-]c1cc(C(C)C)on1 | N | 345.9 |
| [CH2-]C(=O)Nc1cc(C(C)C)on1 | C | 364.1 |

CC(=O)Nc1cc(C)no1

| ion formed | atom | deprotonation enthalpy (kcal/mol) |
| --- | --- | --- |
| CC(=O)[N-]c1cc(C)no1 | N | 337.8 |
| [CH2-]C(=O)Nc1cc(C)no1 | C | 360.2 |

CC(=O)Nc1cc(C)on1

| ion formed | atom | deprotonation enthalpy (kcal/mol) |
| --- | --- | --- |
| CC(=O)[N-]c1cc(C)on1 | N | 346.3 |
| [CH2-]C(=O)Nc1cc(C)on1 | C | 364.3 |

CC(=O)Nc1cc(C2CC2)no1

| ion formed | atom | deprotonation enthalpy (kcal/mol) |
| --- | --- | --- |
| CC(=O)[N-]c1cc(C2CC2)no1 | N | 337.2 |
| [CH2-]C(=O)Nc1cc(C2CC2)no1 | C | 359.7 |

CC(=O)Nc1cc(C=O)on1

| ion formed | atom | deprotonation enthalpy (kcal/mol) |
| --- | --- | --- |
| CC(=O)[N-]c1cc(C=O)on1 | N | 336.8 |
| [CH2-]C(=O)Nc1cc(C=O)on1 | C | 356.5 |